Enthalpies of isomers of C7H15ClN2 (computed, gas phase, 298.15 K, machine-learned potential, ±0.009 eV):

isomer: enthalpy above the lowest of these (eV)
CN(C)CN(C)/C=C\CCl: 0.168
CN(C)CN(C)/C=C/CCl: 0.000